Conformers, computed (isolated molecules, atoms numbered as in the SMILES, hydrogens last, ±0.1 kcal/mol):

**C=CCCC#Cc1ccco1**

| conformer | shape | relative energy (kcal/mol) |
| --- | --- | --- |
| 1 | C1-C2-C3-C4 120°; C2-C3-C4-C5 63° | 0.00 |
| 2 | C1-C2-C3-C4 117°; C2-C3-C4-C5 179° | 0.10 |
| 3 | C1-C2-C3-C4 -117°; C2-C3-C4-C5 -178° | 0.16 |
| 4 | C1-C2-C3-C4 116°; C2-C3-C4-C5 -64° | 0.26 |
| 5 | C1-C2-C3-C4 115°; C2-C3-C4-C5 -65° | 0.30 |

**CC#CB(O)O**

| conformer | shape | relative energy (kcal/mol) |
| --- | --- | --- |
| 1 | C3-B4-O5-H10 0°; C3-B4-O6-H11 -180° | 0.00 |
| 2 | C3-B4-O5-H10 0°; C3-B4-O6-H11 0° | 0.46 |
| 3 | C3-B4-O5-H10 -180°; C3-B4-O6-H11 180° | 4.14 |

**CC#CC#CCC(C)=O**

| conformer | shape | relative energy (kcal/mol) |
| --- | --- | --- |
| 1 | C5-C6-C7-C8 36° | 0.00 |
| 2 | C5-C6-C7-C8 180° | 1.45 |

**CC#CC#CCCC(=O)O**

| conformer | shape | relative energy (kcal/mol) |
| --- | --- | --- |
| 1 | C5-C6-C7-C8 180°; C6-C7-C8-O9 0°; C7-C8-O10-H18 180° | 0.00 |
| 2 | C5-C6-C7-C8 70°; C6-C7-C8-O9 23°; C7-C8-O10-H18 -178° | 0.62 |
| 3 | C5-C6-C7-C8 -60°; C6-C7-C8-O9 135°; C7-C8-O10-H18 180° | 1.26 |
| 4 | C5-C6-C7-C8 179°; C6-C7-C8-O9 0°; C7-C8-O10-H18 0° | 4.76 |